Molecules relaxed and distorted: computed positions (Å); atoms in the order of the SMILES, hydrogens last

FC(F)c1cccc(Cc2cccs2)c1:

91.9 kcal/mol higher:
25
positions
F -1.505 -2.765 1.638
C -1.364 -1.775 2.525
F -1.256 -2.405 3.665
C -0.273 -0.954 2.046
C 0.605 -0.308 3.040
C 1.661 0.638 2.690
C 1.858 0.702 1.200
C 1.131 -0.048 0.224
C 1.316 0.260 -1.298
C 0.245 0.605 -2.010
C -0.323 0.001 -3.087
C -1.447 0.626 -3.596
C -1.689 1.918 -3.040
S -0.538 2.338 -1.746
C 0.021 -0.764 0.737
H -2.348 -1.126 2.488
H 0.278 -0.355 3.984
H 2.189 1.164 3.272
H 2.603 1.456 1.007
H 1.730 -0.803 -1.612
H 2.358 0.888 -1.314
H -0.131 -1.008 -3.481
H -2.145 0.383 -4.354
H -2.493 2.770 -3.171
H -0.434 -1.341 0.013

Relaxed:
25
positions
F -1.604 -2.776 1.604
C -1.404 -1.743 2.465
F -1.186 -2.280 3.695
C -0.229 -0.915 2.035
C 0.543 -0.254 2.988
C 1.601 0.544 2.574
C 1.882 0.686 1.218
C 1.113 0.031 0.262
C 1.412 0.179 -1.211
C 0.237 0.655 -2.010
C -0.414 0.004 -3.020
C -1.506 0.748 -3.553
C -1.663 1.952 -2.932
S -0.493 2.183 -1.701
C 0.050 -0.767 0.682
H -2.335 -1.179 2.517
H 0.323 -0.375 4.038
H 2.207 1.056 3.307
H 2.708 1.310 0.903
H 1.720 -0.784 -1.622
H 2.256 0.860 -1.337
H -0.117 -0.974 -3.370
H -2.141 0.404 -4.354
H -2.402 2.710 -3.126
H -0.561 -1.275 -0.052

COS(=O)(=O)OCc1ccc(C)cc1:

45.6 kcal/mol higher:
26
positions
C -1.440 0.745 2.013
O -0.536 1.907 1.758
S 0.694 1.964 2.626
O 0.443 1.720 3.961
O 1.387 3.215 2.195
O 1.613 0.723 2.093
C 2.054 0.816 0.719
C 1.066 0.075 -0.242
C 1.063 -1.317 -0.299
C 0.134 -2.039 -0.987
C -0.624 -1.236 -1.855
C -1.624 -2.016 -2.827
C -0.566 0.189 -1.964
C 0.326 0.791 -1.181
H -2.247 0.828 1.320
H -0.898 -0.262 1.815
H -1.707 0.696 3.007
H 2.235 1.807 0.385
H 3.060 0.248 0.742
H 1.761 -1.922 0.492
H 0.100 -3.096 -1.004
H -2.340 -1.343 -3.267
H -2.106 -2.721 -2.339
H -1.061 -2.490 -3.577
H -1.190 0.631 -2.611
H 0.326 1.841 -1.170

Relaxed:
26
positions
C -1.414 0.735 2.008
O -0.569 1.871 1.731
S 0.748 1.985 2.574
O 0.481 1.704 3.932
O 1.343 3.196 2.151
O 1.594 0.763 2.068
C 2.087 0.799 0.693
C 1.150 0.083 -0.228
C 1.062 -1.309 -0.193
C 0.166 -1.979 -1.013
C -0.659 -1.278 -1.896
C -1.607 -2.014 -2.800
C -0.564 0.111 -1.930
C 0.329 0.787 -1.103
H -2.276 0.863 1.365
H -0.891 -0.185 1.758
H -1.704 0.744 3.054
H 2.237 1.836 0.404
H 3.048 0.297 0.755
H 1.695 -1.867 0.486
H 0.107 -3.059 -0.973
H -2.327 -1.335 -3.250
H -2.153 -2.781 -2.252
H -1.064 -2.509 -3.605
H -1.195 0.672 -2.605
H 0.378 1.868 -1.129

C#Cc1cccc(/C=C\[N+](=O)[O-])c1:

9.9 kcal/mol higher:
20
positions
C 1.130 1.111 4.228
C 0.897 0.625 3.149
C 0.640 -0.015 1.856
C 0.614 -1.402 1.757
C 0.410 -1.977 0.502
C 0.179 -1.174 -0.639
C 0.115 0.223 -0.508
C -0.106 1.131 -1.600
C -0.857 1.064 -2.669
N -1.769 -0.077 -3.045
O -2.041 -0.208 -4.164
O -2.258 -0.730 -2.092
C 0.409 0.793 0.776
H 1.255 1.553 5.207
H 0.847 -2.035 2.606
H 0.447 -3.062 0.387
H -0.003 -1.623 -1.553
H 0.491 2.051 -1.578
H -0.825 1.747 -3.518
H 0.391 1.881 0.843

Relaxed:
20
positions
C 1.100 1.141 4.221
C 0.888 0.621 3.152
C 0.639 0.007 1.884
C 0.652 -1.384 1.753
C 0.425 -1.965 0.512
C 0.162 -1.177 -0.599
C 0.132 0.215 -0.480
C -0.089 1.121 -1.615
C -0.856 1.025 -2.704
N -1.776 -0.058 -3.010
O -2.023 -0.215 -4.200
O -2.255 -0.716 -2.100
C 0.395 0.797 0.759
H 1.285 1.597 5.161
H 0.851 -1.996 2.620
H 0.451 -3.040 0.411
H -0.010 -1.645 -1.556
H 0.483 2.041 -1.576
H -0.853 1.761 -3.491
H 0.401 1.873 0.861